Calculated electron affinities of radicals (isolated molecules, 298.15 K, from a machine-learned potential, ±0.5 kcal/mol)

radical: anion, electron affinity (kcal/mol)
- COC=C[CH]C(N)=O: COC=C[CH-]C(N)=O, 31.6
- COC=CC[CH]C#N: COC=CC[CH-]C#N, 33.1
- COC=CCC([NH])=O: COC=CCC([NH-])=O, 67.3